## Calculated bonds broken and formed (isolated molecules, 298.15 K, bond dissociation enthalpies in kJ/mol, machine-learned potential, ±2 kJ/mol)

O=CC1COC(c2ccccc2)C1 + ammonia (N) → formamide (NC=O) + c1ccc(C2CCCO2)cc1: ΔH -38.5 kJ/mol
  broken: C-C in O=CC1COC(c2ccccc2)C1 339.4, N-H in ammonia (N) 448.6
  formed: C-N in formamide (NC=O) 416.0, C-H in c1ccc(C2CCCO2)cc1 410.5